# Bond strengths, calculated (isolated molecules, 298.15 K, ±0.4 kcal/mol)

## CCCC(=O)O

| bond | radicals formed | bond dissociation enthalpy (kcal/mol) |
| --- | --- | --- |
| O-H | CCCC([O])=O + hydrogen atom ([H]) | 109.5 |
| C-O | CCC[C]=O + hydroxyl radical ([OH]) | 109.4 |
| C-H | [CH2]CCC(=O)O + hydrogen atom ([H]) | 101.6 |
| C-H | C[CH]CC(=O)O + hydrogen atom ([H]) | 99.1 |
| C-H | CC[CH]C(=O)O + hydrogen atom ([H]) | 94.2 |
| C-C | [CH2]CC + O=[C]O | 93.1 |
| C-C | methyl radical ([CH3]) + [CH2]CC(=O)O | 89.8 |
| C-C | ethyl radical ([CH2]C) + [CH2]C(=O)O | 85.6 |

## COCCC#CCF

| bond | radicals formed | bond dissociation enthalpy (kcal/mol) |
| --- | --- | --- |
| C-C | [CH2]COC + [C]#CCF | 126.4 |
| C-C | [C]#CCCOC + [CH2]F | 123.0 |
| C-F | [CH2]C#CCCOC + fluorine atom ([F]) | 97.9 |
| C-H | [CH2]OCCC#CCF + hydrogen atom ([H]) | 96.6 |
| C-H | CO[CH]CC#CCF + hydrogen atom ([H]) | 96.1 |
| C-H | COC[CH]C#CCF + hydrogen atom ([H]) | 90.1 |
| C-H | COCCC#C[CH]F + hydrogen atom ([H]) | 88.9 |
| C-O | methoxy radical (C[O]) + [CH2]CC#CCF | 86.7 |
| C-O | methyl radical ([CH3]) + [O]CCC#CCF | 83.8 |
| C-C | [CH2]OC + [CH2]C#CCF | 75.7 |

## CC1CCSC1P(C)C

| bond | radicals formed | bond dissociation enthalpy (kcal/mol) |
| --- | --- | --- |
| C-H | [CH2]C1CCSC1P(C)C + hydrogen atom ([H]) | 102.0 |
| C-H | CC1[CH]CSC1P(C)C + hydrogen atom ([H]) | 99.4 |
| C-H | [CH2]P(C)C1SCCC1C + hydrogen atom ([H]) | 97.8 |
| C-H | C[C]1CCSC1P(C)C + hydrogen atom ([H]) | 95.7 |
| C-H | CC1C[CH]SC1P(C)C + hydrogen atom ([H]) | 91.8 |
| C-C | methyl radical ([CH3]) + CP(C)C1[CH]CCS1 | 87.6 |
| C-H | CC1CCS[C]1P(C)C + hydrogen atom ([H]) | 87.5 |
| C-P | C[P]C1SCCC1C + methyl radical ([CH3]) | 74.1 |
| C-P | CC1[CH]SCC1 + C[P]C | 65.1 |

## Clc1nnsc1Cl

| bond | radicals formed | bond dissociation enthalpy (kcal/mol) |
| --- | --- | --- |
| C-Cl | chlorine atom ([Cl]) + Clc1[c]nns1 | 98.2 |
| C-Cl | Clc1[c]snn1 + chlorine atom ([Cl]) | 97.4 |

## N=C(Cl)CN

| bond | radicals formed | bond dissociation enthalpy (kcal/mol) |
| --- | --- | --- |
| N-H | [NH]CC(=N)Cl + hydrogen atom ([H]) | 101.2 |
| N-H | [N]=C(Cl)CN + hydrogen atom ([H]) | 96.8 |
| C-Cl | N=[C]CN + chlorine atom ([Cl]) | 87.3 |
| C-C | N=[C]Cl + [CH2]N | 86.8 |
| C-N | [CH2]C(=N)Cl + amino radical ([NH2]) | 79.4 |
| C-H | N=C(Cl)[CH]N + hydrogen atom ([H]) | 78.8 |